**Reaction enthalpies from bond strengths, calculated (isolated molecules, 298.15 K, bond dissociation enthalpies in kJ/mol, ±2 kJ/mol)**

C=CC1CCCC(C(C)=O)C1 + hydrogen peroxide, OO → vinyl alcohol, C=CO + CC(=O)C1CCCC(O)C1; broken C-C in C=CC1CCCC(C(C)=O)C1 417.2, O-O in hydrogen peroxide, OO 209.5; formed C-O in vinyl alcohol, C=CO 458.8, C-O in CC(=O)C1CCCC(O)C1 400.4; ΔH 626.7 - 859.2 = -232.5 kJ/mol